**Enthalpies of isomers, computed (gas phase, 298.15 K)**

C10H11NO4 (±0.7 kcal/mol):

isomer,relative enthalpy (kcal/mol)
CC(=O)C[C@H](O)c1ccc([N+](=O)[O-])cc1,69.1
O=C(O)C/C(COc1ccccc1)=N/O,41.1
CC(=O)O[C@H](O)C(=O)Cc1ccncc1,6.8
COC(=O)c1cccc(OCC(N)=O)c1,0.0

C7H8BN3O4 (±0.2 kcal/mol):

isomer,relative enthalpy (kcal/mol)
CC(=O)[C@H]1c2n[nH]nc2[C@H]1C(=O)B(O)O,0.3
CC(=O)[C@H]1c2n[nH]nc2[C@@H]1C(=O)B(O)O,0.0

C9H6F3N3O (±0.3 kcal/mol):

isomer,relative enthalpy (kcal/mol)
O/N=C\c1ccc2n[nH]c(C(F)(F)F)c2c1,2.8
O/N=C/c1ccc2n[nH]c(C(F)(F)F)c2c1,0.0

C5H12BO2P (±0.4 kcal/mol):

isomer,relative enthalpy (kcal/mol)
COC(=O)BCP(C)C,68.1
CP(C)[C@H]1C[C@H]1B(O)O,0.0